**Bond dissociation enthalpy by substituent (computed, isolated molecules, 298.15 K, from a machine-learned potential, ±2 kJ/mol)**

| substituent | molecule | product | bond dissociation enthalpy (kJ/mol) |
| --- | --- | --- | --- |
| carbamoyl | NC(=O)COCc1ccccc1 | [CH2]C(N)=O + [O]Cc1ccccc1 | 348.4 |
| isopropyl | CC(C)COCc1ccccc1 | [CH2]C(C)C + [O]Cc1ccccc1 | 363.2 |
| aminomethyl | NCCOCc1ccccc1 | [CH2]CN + [O]Cc1ccccc1 | 364.7 |
| methoxy | COCOCc1ccccc1 | [CH2]OC + [O]Cc1ccccc1 | 372.1 |
| hydroxy | OCOCc1ccccc1 | [CH2]O + [O]Cc1ccccc1 | 374.5 |

| substituent | molecule | product | bond dissociation enthalpy (kJ/mol) |
| --- | --- | --- | --- |
| phenyl | NCc1nc(-c2ccccc2)cs1 | NCc1nc(-c2ccccc2)[c]s1 + [H] | 489.8 |
| hydroxymethyl | NCc1nc(CO)cs1 | NCc1nc(CO)[c]s1 + [H] | 495.4 |
| acetoxy | CC(=O)Oc1csc(CN)n1 | CC(=O)Oc1[c]sc(CN)n1 + [H] | 496.0 |
| methoxy | COc1csc(CN)n1 | COc1[c]sc(CN)n1 + [H] | 496.2 |
| formyl | NCc1nc(C=O)cs1 | NCc1nc(C=O)[c]s1 + [H] | 497.1 |